## Conformers, calculated (gas phase, atoms numbered as in the SMILES, hydrogens last, ±0.4 kJ/mol)

### CS(=O)(=O)C[C@@H](N)[N+](=O)[O-]

conformer: shape | relative energy (kJ/mol)
1: C1-S2-C5-C6 -77°; S2-C5-C6-N7 75°; C5-C6-N7-H17 -171°; C5-C6-N8-O9 77° | 0.00
2: C1-S2-C5-C6 88°; S2-C5-C6-N7 -47°; C5-C6-N7-H17 72°; C5-C6-N8-O9 43°; hydrogen bond N7-H···O4 2.27 Å | 4.65
3: C1-S2-C5-C6 107°; S2-C5-C6-N7 171°; C5-C6-N7-H17 -175°; C5-C6-N8-O9 157° | 7.18
4: C1-S2-C5-C6 -175°; S2-C5-C6-N7 -59°; C5-C6-N7-H17 174°; C5-C6-N8-O9 52°; hydrogen bond N7-H···O3 2.25 Å | 7.77
5: C1-S2-C5-C6 -76°; S2-C5-C6-N7 164°; C5-C6-N7-H17 -179°; C5-C6-N8-O9 142° | 14.52

### C[S@@](=O)[C@@H](N)CBr

1: C1-S2-C4-N5 72°; S2-C4-N5-H12 77°; S2-C4-C6-Br7 176° | 0.00
2: C1-S2-C4-N5 71°; S2-C4-N5-H12 63°; S2-C4-C6-Br7 -69° | 0.56
3: C1-S2-C4-N5 -75°; S2-C4-N5-H12 -44°; S2-C4-C6-Br7 52°; hydrogen bond N5-H···O3 2.28 Å | 1.15
4: C1-S2-C4-N5 -62°; S2-C4-N5-H12 -52°; S2-C4-C6-Br7 168° | 1.67
5: C1-S2-C4-N5 72°; S2-C4-N5-H12 55°; S2-C4-C6-Br7 169° | 9.00

### C[S@@](=O)[C@H](N)CBr

1: C1-S2-C4-N5 -75°; S2-C4-N5-H12 -36°; S2-C4-C6-Br7 -68°; hydrogen bond N5-H···O3 2.21 Å | 0.00
2: C1-S2-C4-N5 -62°; S2-C4-N5-H12 -173°; S2-C4-C6-Br7 -179° | 1.10
3: C1-S2-C4-N5 -167°; S2-C4-N5-H12 50°; S2-C4-C6-Br7 60° | 2.58
4: C1-S2-C4-N5 -73°; S2-C4-N5-H12 -40°; S2-C4-C6-Br7 -170° | 4.48
5: C1-S2-C4-N5 -163°; S2-C4-N5-H12 178°; S2-C4-C6-Br7 -178° | 8.60

### C[S@@](=O)[C@@H](N)CCCO

1: C1-S2-C4-N5 174°; S2-C4-N5-H14 -54°; S2-C4-C6-C7 -69°; C4-C6-C7-C8 123°; C6-C7-C8-O9 -56°; hydrogen bond O9-H···O3 1.87 Å | 0.00
2: C1-S2-C4-N5 71°; S2-C4-N5-H14 -156°; S2-C4-C6-C7 116°; C4-C6-C7-C8 -66°; C6-C7-C8-O9 -59°; hydrogen bond O9-H···O3 1.88 Å | 1.44
3: C1-S2-C4-N5 173°; S2-C4-N5-H14 55°; S2-C4-C6-C7 149°; C4-C6-C7-C8 50°; C6-C7-C8-O9 53°; hydrogen bond O9-H···N5 2.08 Å | 5.28
4: C1-S2-C4-N5 74°; S2-C4-N5-H14 -61°; S2-C4-C6-C7 77°; C4-C6-C7-C8 -132°; C6-C7-C8-O9 56°; hydrogen bond O9-H···O3 1.94 Å | 6.00
5: C1-S2-C4-N5 -70°; S2-C4-N5-H14 -38°; S2-C4-C6-C7 78°; C4-C6-C7-C8 -62°; C6-C7-C8-O9 -53°; hydrogen bond N5-H···O3 2.26 Å | 6.23

### C[S@@](=O)[C@H](N)CCCO

1: C1-S2-C4-N5 -64°; S2-C4-N5-H14 -63°; S2-C4-C6-C7 51°; C4-C6-C7-C8 68°; C6-C7-C8-O9 -68°; hydrogen bond N5-H···O9 1.93 Å; hydrogen bond O9-H···O3 1.86 Å | 0.00
2: C1-S2-C4-N5 -155°; S2-C4-N5-H14 49°; S2-C4-C6-C7 -171°; C4-C6-C7-C8 -180°; C6-C7-C8-O9 -61° | 10.63
3: C1-S2-C4-N5 -71°; S2-C4-N5-H14 -43°; S2-C4-C6-C7 -177°; C4-C6-C7-C8 178°; C6-C7-C8-O9 -64° | 11.16
4: C1-S2-C4-N5 -71°; S2-C4-N5-H14 75°; S2-C4-C6-C7 -178°; C4-C6-C7-C8 176°; C6-C7-C8-O9 -63° | 13.46
5: C1-S2-C4-N5 -160°; S2-C4-N5-H14 50°; S2-C4-C6-C7 65°; C4-C6-C7-C8 -173°; C6-C7-C8-O9 63° | 14.27

### C[S@@](=O)[C@@H](N)CCF

1: C1-S2-C4-N5 -70°; S2-C4-N5-H13 -48°; S2-C4-C6-C7 160°; C4-C6-C7-F8 -66° | 0.00
2: C1-S2-C4-N5 -179°; S2-C4-N5-H13 54°; S2-C4-C6-C7 178°; C4-C6-C7-F8 -64° | 1.14
3: C1-S2-C4-N5 -72°; S2-C4-N5-H13 -40°; S2-C4-C6-C7 56°; C4-C6-C7-F8 -72°; hydrogen bond N5-H···O3 2.26 Å | 2.62
4: C1-S2-C4-N5 -62°; S2-C4-N5-H13 -55°; S2-C4-C6-C7 157°; C4-C6-C7-F8 60° | 4.68
5: C1-S2-C4-N5 74°; S2-C4-N5-H13 52°; S2-C4-C6-C7 171°; C4-C6-C7-F8 -62° | 5.38